## Reaction enthalpies from bond strengths (computed, gas phase, 298.15 K, bond dissociation enthalpies in kcal/mol, machine-learned potential, ±0.5 kcal/mol)

N#CCNS(=O)(=O)CS + CCl (chloromethane) -> C (methane) + N#CCNS(=O)(=O)C(S)Cl; broken H-C in N#CCNS(=O)(=O)CS 93.1, C-Cl in CCl (chloromethane) 83.6; formed H-C in C (methane) 104.7, C-Cl in N#CCNS(=O)(=O)C(S)Cl 68.8; ΔH 176.7 - 173.5 = 3.2 kcal/mol